A distorted molecule: computed positions (Å), displacements from the relaxed shape (Å), forces (eV/Å, ±0.009) and work on the way back, half of force times distance (eV); atoms in the order of the SMILES, hydrogens last

CS(=O)(=O)[C@@H](O)CC=O:

atom,x (Å),y (Å),z (Å),dx (Å),dy (Å),dz (Å),Fx (eV/Å),Fy (eV/Å),Fz (eV/Å),work (eV)
C1,1.397,1.880,-0.707,-0.036,0.015,0.018,1.303,-1.854,-2.640,0.061
S2,1.123,0.363,0.276,0.010,-0.064,0.035,0.140,5.253,-1.966,0.202
O3,1.544,-0.791,-0.346,-0.003,-0.062,0.152,1.039,-3.290,-2.136,0.062
O4,1.609,0.693,1.530,0.013,0.055,-0.047,1.324,0.446,3.711,0.066
C5,-0.551,0.393,0.395,0.149,0.038,0.066,-2.661,-8.108,-6.500,0.567
O6,-1.258,0.467,-0.944,0.014,-0.128,-0.029,1.713,5.771,3.436,0.407
C7,-0.961,-1.078,0.881,0.079,-0.068,-0.049,-3.756,8.390,6.948,0.604
C8,-0.854,-2.030,0.009,-0.055,0.110,0.055,2.217,-9.399,-5.937,0.741
O9,-1.318,-2.045,-1.117,-0.056,0.084,0.050,-0.125,-0.138,-0.172,0.007
H10,1.033,2.738,-0.146,-0.006,0.005,0.058,0.154,-0.151,-0.090,0.003
H11,2.554,1.829,-0.812,0.038,-0.097,-0.009,-1.918,0.555,0.229,0.064
H12,0.937,1.795,-1.806,-0.037,0.052,-0.106,0.877,0.184,2.644,0.152
H13,-0.986,1.074,0.887,-0.002,-0.081,-0.124,-2.509,5.227,4.151,0.467
H14,-1.287,-0.351,-1.304,0.085,-0.090,0.057,-0.145,-4.288,-1.725,-0.138
H15,-0.495,-1.234,1.806,-0.021,-0.073,-0.042,0.978,-0.608,1.182,0.013
H16,-2.122,-1.070,1.214,-0.019,-0.060,0.040,2.308,0.379,-0.907,0.051
H17,-0.273,-3.016,0.315,-0.061,-0.018,0.010,-0.938,1.631,-0.229,-0.013

Sum of the work: 3.317 eV. Energy above the relaxed shape: 3.197 eV